**Bonds broken and formed (calculated, isolated molecules, 298.15 K, bond dissociation enthalpies in kcal/mol, from a machine-learned potential, ±0.5 kcal/mol)**

O=C(O)c1cocn1 + O -> Oc1cocn1 + O=CO
Broken: C-C in O=C(O)c1cocn1 111.5, O-H in O 118.6
Formed: C-O in Oc1cocn1 117.8, C-H in O=CO 98.4
ΔH = 230.1 - 216.2 = 13.9 kcal/mol

O=Cc1nc(CO)co1 + N -> NCO + O=Cc1ncco1
Broken: C-C in O=Cc1nc(CO)co1 107.2, N-H in N 107.2
Formed: C-N in NCO 88.1, C-H in O=Cc1ncco1 119.4
ΔH = 214.4 - 207.5 = 6.9 kcal/mol

O=Cc1nc(Cl)co1 + CCl -> CC=O + Clc1coc(Cl)n1
Broken: C-C in O=Cc1nc(Cl)co1 102.6, C-Cl in CCl 83.6
Formed: C-C in CC=O 84.4, C-Cl in Clc1coc(Cl)n1 99.6
ΔH = 186.2 - 184.0 = 2.2 kcal/mol